Calculated conformers (isolated molecules, atoms numbered as in the SMILES, hydrogens last, ±0.1 kcal/mol):

C=C[C@H](CF)C[C@H](C=C)Cc1ccccc1

{"conformer": "1", "shape": "C1-C2-C3-C4 -114°; C2-C3-C4-F5 179°; C2-C3-C6-C7 -64°; C3-C6-C7-C8 -62°; C6-C7-C8-C9 124°", "delta_e_kcal_per_mol": 0.00}
{"conformer": "2", "shape": "C1-C2-C3-C4 -115°; C2-C3-C4-F5 177°; C2-C3-C6-C7 -70°; C3-C6-C7-C8 -70°; C6-C7-C8-C9 -12°", "delta_e_kcal_per_mol": 0.94}
{"conformer": "3", "shape": "C1-C2-C3-C4 -114°; C2-C3-C4-F5 177°; C2-C3-C6-C7 -67°; C3-C6-C7-C8 -69°; C6-C7-C8-C9 -15°", "delta_e_kcal_per_mol": 0.99}
{"conformer": "4", "shape": "C1-C2-C3-C4 -111°; C2-C3-C4-F5 179°; C2-C3-C6-C7 -60°; C3-C6-C7-C8 -61°; C6-C7-C8-C9 -114°", "delta_e_kcal_per_mol": 1.02}
{"conformer": "5", "shape": "C1-C2-C3-C4 -121°; C2-C3-C4-F5 -178°; C2-C3-C6-C7 78°; C3-C6-C7-C8 -63°; C6-C7-C8-C9 133°", "delta_e_kcal_per_mol": 2.14}

C=C[C@@H](CF)C[C@H](C=C)Cc1ccccc1

{"conformer": "1", "shape": "C1-C2-C3-C4 120°; C2-C3-C4-F5 68°; C2-C3-C6-C7 -178°; C3-C6-C7-C8 -57°; C6-C7-C8-C9 127°", "delta_e_kcal_per_mol": 0.00}
{"conformer": "2", "shape": "C1-C2-C3-C4 113°; C2-C3-C4-F5 -179°; C2-C3-C6-C7 57°; C3-C6-C7-C8 -173°; C6-C7-C8-C9 -5°", "delta_e_kcal_per_mol": 0.43}
{"conformer": "3", "shape": "C1-C2-C3-C4 -121°; C2-C3-C4-F5 -56°; C2-C3-C6-C7 174°; C3-C6-C7-C8 -57°; C6-C7-C8-C9 124°", "delta_e_kcal_per_mol": 0.79}
{"conformer": "4", "shape": "C1-C2-C3-C4 -2°; C2-C3-C4-F5 -63°; C2-C3-C6-C7 171°; C3-C6-C7-C8 -57°; C6-C7-C8-C9 123°", "delta_e_kcal_per_mol": 1.49}
{"conformer": "5", "shape": "C1-C2-C3-C4 114°; C2-C3-C4-F5 -172°; C2-C3-C6-C7 169°; C3-C6-C7-C8 -62°; C6-C7-C8-C9 119°", "delta_e_kcal_per_mol": 1.58}

C=C[C@H](CF)C[C@@H](C=C)N(C)C

{"conformer": "1", "shape": "C1-C2-C3-C4 -119°; C2-C3-C4-F5 -180°; C2-C3-C6-C7 80°; C3-C6-C7-C8 178°; C6-C7-C8-C9 -123°", "delta_e_kcal_per_mol": 0.00}
{"conformer": "2", "shape": "C1-C2-C3-C4 17°; C2-C3-C4-F5 173°; C2-C3-C6-C7 -56°; C3-C6-C7-C8 -176°; C6-C7-C8-C9 1°", "delta_e_kcal_per_mol": 0.83}
{"conformer": "3", "shape": "C1-C2-C3-C4 -111°; C2-C3-C4-F5 176°; C2-C3-C6-C7 -166°; C3-C6-C7-C8 58°; C6-C7-C8-C9 -109°", "delta_e_kcal_per_mol": 1.12}
{"conformer": "4", "shape": "C1-C2-C3-C4 -119°; C2-C3-C4-F5 -180°; C2-C3-C6-C7 81°; C3-C6-C7-C8 178°; C6-C7-C8-C9 4°", "delta_e_kcal_per_mol": 1.13}
{"conformer": "5", "shape": "C1-C2-C3-C4 -126°; C2-C3-C4-F5 65°; C2-C3-C6-C7 80°; C3-C6-C7-C8 179°; C6-C7-C8-C9 -123°", "delta_e_kcal_per_mol": 1.28}